Heats of reaction, computed (gas phase, 298.15 K, machine-learned potential, ±2 kJ/mol)

reaction: type; reaction enthalpy (kJ/mol); Gibbs energy of reaction (kJ/mol)
- CS(=O)(=O)CCBr + chlorine, ClCl -> CS(=O)(=O)C(Cl)CBr + hydrogen chloride, Cl: chlorination of a saturated carbon; -104.8; -100.6
- CS(=O)(=O)CCBr + ammonia, N -> CS(=O)(=O)CCN + hydrogen bromide, Br: exchange of bromine for amino; 12.5; 17.4
- CS(=O)(=O)CCBr + chlorine, ClCl -> O=S(=O)(CCl)CCBr + hydrogen chloride, Cl: chlorination of a saturated carbon; -96.6; -90.7
- CS(=O)(=O)CCBr -> C=CS(C)(=O)=O + hydrogen bromide, Br: loss of hydrogen bromide; 76.1; 33.8
- CS(=O)(=O)CCBr + hydrogen chloride, Cl -> CS(=O)(=O)CCCl + hydrogen bromide, Br: exchange of bromine for chlorine; 7.9; 10.1
- CS(=O)(=O)CCBr + methane, C -> bromomethane, CBr + CCS(C)(=O)=O: exchange of groups with methane; 7.8; 3.3
- CS(=O)(=O)CCBr + methane, C -> bromoethane, CCBr + dimethyl sulfone, CS(C)(=O)=O: exchange of groups with methane; 3.9; -1.5
- CS(=O)(=O)CCC=O + hydrogen cyanide, C#N -> CS(=O)(=O)CCC(O)C#N: addition of hydrogen cyanide to the carbonyl group; -60.9; -9.6
- CS(=O)(=O)CCC=O + methane, C -> propanal, CCC=O + dimethyl sulfone, CS(C)(=O)=O: exchange of groups with methane; 12.5; 6.0
- CS(=O)(=O)CCC=O + chlorine, ClCl -> CS(=O)(=O)CC(Cl)C=O + hydrogen chloride, Cl: chlorination of a saturated carbon; -107.1; -102.5
- CS(=O)(=O)CCC=O + methylamine, CN -> CN=CCCS(C)(=O)=O + water, O: imine formation with methylamine; -23.4; -17.2
- CS(=O)(=O)CCC=O + methane, C -> acetaldehyde, CC=O + CCS(C)(=O)=O: exchange of groups with methane; 10.3; 1.5
- CS(=O)(=O)CCC=O + hydrogen peroxide, OO -> CS(=O)(=O)CCC(=O)O + water, O: oxidation of the C(=O)-H group with hydrogen peroxide; -368.9; -360.4
- CS(=O)(=O)CCC=O + chlorine, ClCl -> CS(=O)(=O)C(Cl)CC=O + hydrogen chloride, Cl: chlorination of a saturated carbon; -105.1; -101.6
- CS(=O)(=O)CCC=O + hydrogen, [H][H] -> CS(=O)(=O)CCCO: hydrogenation of the C=O bond; -77.2; -36.3
- CS(=O)(=O)CCCN + chlorine, ClCl -> CS(=O)(=O)C(Cl)CCN + hydrogen chloride, Cl: chlorination of a saturated carbon; -113.7; -113.2
- CS(=O)(=O)CCCN + chlorine, ClCl -> NCCCS(=O)(=O)CCl + hydrogen chloride, Cl: chlorination of a saturated carbon; -95.9; -91.7
- CS(=O)(=O)CCCN + methane, C -> CCCS(C)(=O)=O + methylamine, CN: exchange of groups with methane; 24.1; 11.9
- CS(=O)(=O)CCCN + methane, C -> CCCN + dimethyl sulfone, CS(C)(=O)=O: exchange of groups with methane; 19.2; 9.0
- CS(=O)(=O)CCO + chlorine, ClCl -> CS(=O)(=O)C(Cl)CO + hydrogen chloride, Cl: chlorination of a saturated carbon; -107.0; -105.0
- CS(=O)(=O)CCO + chlorine, ClCl -> O=S(=O)(CCl)CCO + hydrogen chloride, Cl: chlorination of a saturated carbon; -93.6; -91.7
- CS(=O)(=O)CCO + methane, C -> CCS(C)(=O)=O + methanol, CO: exchange of groups with methane; 27.7; 16.5
- CS(=O)(=O)CCO -> CS(=O)(=O)CC=O + hydrogen, [H][H]: loss of hydrogen from the alcohol; 88.5; 48.7
- CS(=O)(=O)CCO -> C=CS(C)(=O)=O + water, O: loss of water; 54.9; 6.8
- CS(=O)(=O)CCO + methane, C -> ethanol, CCO + dimethyl sulfone, CS(C)(=O)=O: exchange of groups with methane; 18.1; 8.7
- CS(=O)(=O)CCS + methane, C -> CCS(C)(=O)=O + methanethiol, CS: exchange of groups with methane; 10.3; -1.1
- CS(=O)(=O)CCS + methane, C -> CCS + dimethyl sulfone, CS(C)(=O)=O: exchange of groups with methane; 9.8; 0.4
- CS(=O)(=O)CCS + chlorine, ClCl -> O=S(=O)(CCl)CCS + hydrogen chloride, Cl: chlorination of a saturated carbon; -93.8; -95.8
- CS(=O)(=O)CCS + chlorine, ClCl -> CS(=O)(=O)C(Cl)CS + hydrogen chloride, Cl: chlorination of a saturated carbon; -110.6; -109.9
- CS(=O)CCC(=O)O + methanol, CO -> COC(=O)CCS(C)=O + water, O: esterification with methanol; -22.3; -21.2
- CS(=O)CCC(=O)O + chlorine, ClCl -> CS(=O)CC(Cl)C(=O)O + hydrogen chloride, Cl: chlorination of a saturated carbon; -102.7; -105.8
- CS(=O)CCC(=O)O -> CCS(C)=O + carbon dioxide, O=C=O: loss of carbon dioxide; -30.5; -80.2
- CS(=O)CCC(=O)O + methane, C -> acetic acid, CC(=O)O + CCS(C)=O: exchange of groups with methane; 7.5; -8.8
- CS(=O)CCC(=O)O + methane, C -> CCCS(C)=O + formic acid, O=CO: exchange of groups with methane; 38.8; 24.6
- CS(=O)CCC(=O)O + methylamine, CN -> CNC(=O)CCS(C)=O + water, O: condensation of the acid with methylamine; -37.7; -35.9
- CS(=O)CCC(=O)O + chlorine, ClCl -> O=C(O)CCS(=O)CCl + hydrogen chloride, Cl: chlorination of a saturated carbon; -103.6; -106.2
- CS(=O)CCC(C)(C)C + chlorine, ClCl -> CC(C)(C)CCS(=O)CCl + hydrogen chloride, Cl: chlorination of a saturated carbon; -105.6; -101.2
- CS(=O)CCC(C)(C)C + methane, C -> CCC(C)(C)C + dimethyl sulfoxide, CS(C)=O: exchange of groups with methane; 15.9; 7.0
- CS(=O)CCC(C)(C)C + methane, C -> isobutane, CC(C)C + CCCS(C)=O: exchange of groups with methane; 19.2; 10.4
- CS(=O)CCC(C)(C)C + chlorine, ClCl -> CS(=O)CCC(C)(C)CCl + hydrogen chloride, Cl: chlorination of a saturated carbon; -117.4; -114.0
- CS(=O)CCC=O + methane, C -> formaldehyde, C=O + CCCS(C)=O: exchange of groups with methane; 45.7; 38.7
- CS(=O)CCC=O + hydroxylamine, NO -> CS(=O)CCC=NO + water, O: oxime formation; -51.8; -47.5
- CS(=O)CCC=O + water, O -> CS(=O)CCC(O)O: hydration of the carbonyl group; -43.6; 6.6
- CS(=O)CCC=O + chlorine, ClCl -> O=CCCS(=O)CCl + hydrogen chloride, Cl: chlorination of a saturated carbon; -102.2; -100.9
- CS(=O)CCC=O + methane, C -> propanal, CCC=O + dimethyl sulfoxide, CS(C)=O: exchange of groups with methane; 13.1; 3.2
- CS(=O)CCC=O + hydrogen peroxide, OO -> CS(=O)CCC(=O)O + water, O: oxidation of the C(=O)-H group with hydrogen peroxide; -368.3; -358.4
- CS(=O)CCC=O + methanol, CO -> COC(O)CCS(C)=O: addition of methanol to the carbonyl group; -62.8; -6.9
- CS(=O)CCC=O + methylamine, CN -> CN=CCCS(C)=O + water, O: imine formation with methylamine; -21.6; -16.8